Geometry (computed, isolated molecules, Å, at the energy minimum)

14
C3H4N4O3
O -1.1067 -0.9267 0.3885
N -0.1328 -1.0170 2.4951
N 0.3814 1.0304 -2.8782
C 0.9849 1.1215 -1.6716
C 0.2939 0.3346 -0.5964
H -1.4963 -2.1412 3.1410
N -0.7928 -0.3424 -0.8488
N 0.7353 0.2771 0.6973
H 0.7824 1.5279 -3.6504
C -0.1552 -0.5057 1.2209
H -0.4550 0.4891 -2.9964
O 1.9868 1.7597 -1.4426
H 0.3998 -0.4178 3.1108
O -1.4257 -1.1893 3.0309
SMILES: NC(=O)c1noc(NO)n1

28
C6H17N3OSi
C 1.7626 0.0520 0.5432
C -1.3191 1.7912 -0.0796
H -3.4156 -0.7112 -0.3704
H -2.4135 -1.9068 -1.1898
H 3.0734 0.2756 3.5140
H 2.0059 -2.3452 2.8271
H 2.5470 1.3334 2.3740
C -2.0041 0.8384 -2.9214
H -1.9954 -1.3649 0.4376
Si -1.3484 0.3393 -1.2453
H -3.0250 1.2155 -2.8434
N 1.0008 -0.7517 -0.2118
H -1.3928 1.6266 -3.3629
H 0.4436 -1.1336 -2.1815
H -2.0143 -0.0055 -3.6128
H 0.7748 -1.6466 0.1927
H -0.8819 1.5156 0.8809
H -2.3284 2.1642 0.1027
C 0.4142 -0.3074 -1.4681
C 2.2945 -0.5898 1.8311
H -0.7190 2.6055 -0.4858
C -2.3872 -1.0396 -0.5278
H 1.0534 0.4856 -1.8595
N 2.3457 0.4538 2.8366
H 0.7036 -1.3777 2.7801
H 3.2818 -0.9889 1.5701
N 1.4772 -1.7282 2.2266
O 2.0658 1.2005 0.2434
SMILES: C[Si](C)(C)CNC(=O)C(N)N

20
C6H9NO4
C 0.4688 0.6096 -1.4795
C -0.8218 1.2660 -0.9970
C 0.9561 -0.3816 -0.4641
O -3.0825 0.8426 -0.4818
C 1.9220 -0.5139 1.6513
N 0.7239 -1.6218 -0.3859
H 0.1321 -1.9090 -1.1580
O 1.6887 0.2508 0.4919
H -0.7310 1.6025 0.0351
H -3.7860 0.1896 -0.5860
C -1.9969 0.3318 -1.0873
H 2.2983 -1.5091 1.4115
H 2.6715 0.0217 2.2347
O -0.3707 -0.1120 2.2390
H 0.2970 0.1046 -2.4270
O -2.0059 -0.7352 -1.6471
H 1.2325 1.3723 -1.6165
H 0.7914 -1.2951 3.3806
C 0.6738 -0.6555 2.4879
H -1.0613 2.1417 -1.6018
SMILES: N=C(CCC(=O)O)OCC=O